Calculated tautomeric equilibria (isolated molecules, 298.15 K, from a machine-learned potential, ±0.5 kcal/mol)

tautomer A: tautomer B | ΔH (A to B) (kcal/mol) | ΔG (A to B) (kcal/mol)
CC(O)=C1CCC(Br)CC1: CC(=O)C1CCC(Br)CC1 | -11.4 | -11.5
C=C(O)C1CCC(Br)CC1: CC(=O)C1CCC(Br)CC1 | -11.4 | -12.4
CC(O)=C1CCC(C(F)F)CC1: CC(=O)C1CCC(C(F)F)CC1 | -11.2 | -11.4
C=C(O)C1CCC(C(F)F)CC1: CC(=O)C1CCC(C(F)F)CC1 | -10.7 | -11.5